Relaxed molecules, calculated positions (Å). Atoms in no particular order

{"atoms": ["H", "O", "H", "C", "C", "C", "C", "N", "C", "C", "H", "H", "H", "H", "H", "H", "C", "H", "C", "H", "O", "H", "H", "C", "Cl", "H", "C", "H"],
 "positions": [[-2.44, 3.38, -3.36], [2.19, -2.2, 1.77], [-0.22, -2.03, -0.35], [0.41, -0.76, 1.25], [-1.0, 2.17, -2.6], [0.79, -1.47, 3.6], [-1.39, 0.03, -1.53], [-1.44, 3.22, -3.4], [-0.07, -0.03, -1.09], [0.78, 1.03, -1.42], [-1.26, 0.2, 1.04], [1.09, 0.08, 1.39], [2.53, -2.84, 2.4], [-0.93, 4.08, -3.27], [1.43, -0.61, 3.79], [1.81, 1.01, -1.1], [0.42, -1.16, -0.22], [-2.88, 1.13, -2.61], [-1.85, 1.11, -2.28], [1.0, 2.91, -2.42], [-0.9, -0.41, 1.69], [0.21, -2.76, 1.99], [1.43, -1.45, -0.49], [0.87, -1.9, 2.15], [1.39, -2.8, 4.65], [-0.23, -1.26, 3.9], [0.33, 2.11, -2.17], [-2.07, -0.78, -1.3]]}

Bonds of each atom but hydrogen, with their lengths:
O2: H13 0.96, C24 1.41
C4: H12 1.09, C17 1.52, O21 1.43, C24 1.52
C5: N8 1.39, C19 1.40, C27 1.40
C6: H15 1.09, C24 1.51, Cl25 1.80, H26 1.08
C7: C9 1.39, C19 1.39, H28 1.08
N8: H1 1.01, C5 1.39, H14 1.01
C9: C7 1.39, C10 1.40, C17 1.51
C10: C9 1.40, H16 1.08, C27 1.39
C17: H3 1.09, C4 1.52, C9 1.51, H23 1.08
C19: C5 1.40, C7 1.39, H18 1.08
O21: C4 1.43, H11 0.96
C24: O2 1.41, C4 1.52, C6 1.51, H22 1.10
Cl25: C6 1.80
C27: C5 1.40, C10 1.39, H20 1.07

Aromatic bonds: C5:C19, C5:C27, C7:C9, C7:C19, C9:C10, C10:C27

SMILES: Nc1ccc(C[C@@H](O)[C@@H](O)CCl)cc1

Atoms in the order of the SMILES: N8, C5, C27, C10, C9, C17, C4, O21, C24, O2, C6, Cl25, C7, C19

{"atoms": ["O", "H", "H", "Si", "C", "O", "C", "H", "H", "C", "C", "H", "H", "H", "O", "C", "H", "H", "H", "H", "H", "H", "C", "N", "C", "H", "H"],
 "positions": [[-1.86, -1.3, 1.0], [-0.36, -0.42, 2.01], [2.32, -1.3, -0.37], [1.37, 1.0, -0.29], [-0.44, 0.45, 0.05], [-1.39, -2.3, -0.96], [-2.16, -2.07, -0.06], [-0.84, 0.21, -0.94], [0.17, -1.51, 0.69], [2.24, -0.46, -1.06], [1.32, 2.45, -1.46], [3.17, 1.79, 1.2], [2.14, 0.62, 2.03], [0.81, 2.18, -2.39], [-1.38, 1.71, 1.68], [-0.53, -0.73, 0.98], [-4.26, -1.78, 0.07], [-3.67, -3.16, 0.98], [1.71, -0.81, -1.95], [-3.76, -3.24, -0.8], [3.25, -0.17, -1.36], [2.34, 2.76, -1.72], [2.13, 1.47, 1.34], [-1.16, 1.65, 0.48], [-3.56, -2.61, 0.05], [0.8, 3.29, -1.02], [1.59, 2.28, 1.81]]}

Bonds of each atom but hydrogen, with their lengths:
O1: C7 1.34, C16 1.45
Si4: C5 1.92, C10 1.87, C11 1.86, C23 1.86
C5: Si4 1.92, H8 1.09, C16 1.51, N24 1.46
O6: C7 1.21
C7: O1 1.34, O6 1.21, C25 1.50
C10: H3 1.09, Si4 1.87, H19 1.09, H21 1.09
C11: Si4 1.86, H14 1.09, H22 1.10, H26 1.08
O15: N24 1.22
C16: O1 1.45, H2 1.09, C5 1.51, H9 1.09
C23: Si4 1.86, H12 1.10, H13 1.09, H27 1.08
N24: C5 1.46, O15 1.22
C25: C7 1.50, H17 1.09, H18 1.09, H20 1.08

Double bonds: O6=C7, O15=N24

SMILES: CC(=O)OC[C@@H](N=O)[Si](C)(C)C

Atoms in the order of the SMILES: C25, C7, O6, O1, C16, C5, N24, O15, Si4, C10, C23, C11